Calculated reaction enthalpies from bond strengths (isolated molecules, 298.15 K, bond dissociation enthalpies in kJ/mol, ±2 kJ/mol)

CN(C)c1cc(CN)on1 + ammonia (N) -> NCN + CN(C)c1ccon1: ΔH 44.8 kJ/mol
  broken: C-C in CN(C)c1cc(CN)on1 431.2, N-H in ammonia (N) 448.6
  formed: C-N in NCN 342.5, C-H in CN(C)c1ccon1 492.5